Calculated forces (±0.009 eV/Å), one bond to hydrogen stretched or pressed. Atoms in the order of the SMILES, hydrogens last

molecule	bond	relaxed length (Å)	length (Å)	force on H, away from its neighbour (eV/Å)	energy above the relaxed shape (eV)
CN(C)/C(=C\C(C)(C)C)C1CC1	C3–H18	1.09	1.01	3.56	0.14